Computed conformers (gas phase, atoms numbered as in the SMILES, hydrogens last, machine-learned potential, ±0.1 kcal/mol)

CCN(CCCO)[C@@H]1C[C@@]2(C)CS[C@H]2[C@H](/C=N/O)[C@H]1Cl:

conformer: shape, relative energy (kcal/mol)
1: C1-C2-N3-C4 65°; C2-N3-C4-C5 -101°; N3-C4-C5-C6 -56°; C4-C5-C6-O7 71°; C5-C6-O7-H32 -38°; hydrogen bond O7-H···N3 1.96 Å, 0.00
2: C1-C2-N3-C4 -76°; C2-N3-C4-C5 140°; N3-C4-C5-C6 -66°; C4-C5-C6-O7 -63°; C5-C6-O7-H32 -69°, 2.27
3: C1-C2-N3-C4 166°; C2-N3-C4-C5 -81°; N3-C4-C5-C6 -170°; C4-C5-C6-O7 61°; C5-C6-O7-H32 62°, 3.34
4: C1-C2-N3-C4 103°; C2-N3-C4-C5 -75°; N3-C4-C5-C6 -53°; C4-C5-C6-O7 -51°; C5-C6-O7-H32 75°, 4.22
5: C1-C2-N3-C4 -68°; C2-N3-C4-C5 -58°; N3-C4-C5-C6 -167°; C4-C5-C6-O7 64°; C5-C6-O7-H32 180°, 4.95

CCN(CCCO)[C@@H]1C[C@]2(C)CS[C@@H]2[C@@H](/C=N/O)[C@H]1Cl:

1: C1-C2-N3-C4 -77°; C2-N3-C4-C5 144°; N3-C4-C5-C6 -63°; C4-C5-C6-O7 -64°; C5-C6-O7-H32 172°; N3 on C8 equatorial; C11 on C10 axial; C12 on C10 axial; S13 on C14 axial; C16 on C15 axial; Cl20 on C19 equatorial, 0.00
2: C1-C2-N3-C4 83°; C2-N3-C4-C5 -167°; N3-C4-C5-C6 51°; C4-C5-C6-O7 173°; C5-C6-O7-H32 177°, 0.81
3: C1-C2-N3-C4 -77°; C2-N3-C4-C5 150°; N3-C4-C5-C6 -179°; C4-C5-C6-O7 -178°; C5-C6-O7-H32 -58°, 1.45
4: C1-C2-N3-C4 -109°; C2-N3-C4-C5 68°; N3-C4-C5-C6 175°; C4-C5-C6-O7 -62°; C5-C6-O7-H32 -67°; N3 on C8 equatorial; C11 on C10 axial; C12 on C10 axial; S13 on C14 axial; C16 on C15 axial; Cl20 on C19 equatorial, 2.61
5: C1-C2-N3-C4 -78°; C2-N3-C4-C5 173°; N3-C4-C5-C6 -164°; C4-C5-C6-O7 -174°; C5-C6-O7-H32 -178°, 2.86

CCN(CF)COc1nc(CN)ns1:

1: C1-C2-N3-C4 150°; C2-N3-C4-F5 65°; C2-N3-C6-O7 -72°; N3-C6-O7-C8 99°; C6-O7-C8-N9 5°, 0.00
2: C1-C2-N3-C4 -164°; C2-N3-C4-F5 -65°; C2-N3-C6-O7 62°; N3-C6-O7-C8 -179°; C6-O7-C8-N9 1°, 0.12
3: C1-C2-N3-C4 -58°; C2-N3-C4-F5 -62°; C2-N3-C6-O7 65°; N3-C6-O7-C8 -175°; C6-O7-C8-N9 -1°, 0.29
4: C1-C2-N3-C4 155°; C2-N3-C4-F5 68°; C2-N3-C6-O7 92°; N3-C6-O7-C8 73°; C6-O7-C8-N9 7°, 1.69
5: C1-C2-N3-C4 -61°; C2-N3-C4-F5 94°; C2-N3-C6-O7 71°; N3-C6-O7-C8 -179°; C6-O7-C8-N9 1°, 1.91